Deprotonation enthalpies of COC(=O)CPCO, calculated (isolated molecules, 298.15 K, from a machine-learned potential, ±1.9 kJ/mol):

ion formed: atom, deprotonation enthalpy (kJ/mol)
- COC(=O)[CH-]PCO: C, 1458
- COC(=O)CPC[O-]: O, 1513